Computed positions (bohr), relaxed molecules. Atoms in no particular order

28
C9H17FSi
H -6.017 3.557 -0.377
H 0.159 4.880 2.113
C 4.907 -2.398 -2.753
C 0.205 -0.797 -0.625
C 4.127 -3.449 -0.239
Si -2.336 1.070 1.065
H -2.401 4.497 4.230
C -0.923 3.500 3.192
H -3.428 3.986 -2.431
H -0.738 -2.492 -1.367
H -5.714 -0.254 4.025
H 6.575 -3.189 -3.637
C -4.200 -1.220 3.011
H -0.149 0.678 -4.399
C 3.656 -0.550 -3.928
F 1.782 3.115 -2.259
H 0.339 2.641 4.579
H -3.017 -2.158 4.415
H 4.333 0.191 -5.710
C 1.273 0.574 -2.907
H 1.583 -2.557 2.819
H 3.213 -5.285 -0.519
H -5.266 1.203 -2.603
H 5.808 -3.812 0.900
H -5.066 -2.681 1.840
H 3.400 0.007 1.751
C -4.453 2.593 -1.313
C 2.344 -1.653 1.128

Bonds of each atom but hydrogen, with their lengths:
C3: C5 2.834, H12 2.047, C15 2.522
C4: Si6 3.577, H10 2.077, C20 2.868, C28 2.895
C5: C3 2.834, H22 2.070, H24 2.063, C28 2.876
Si6: C4 3.577, C8 3.525, C13 3.536, C27 3.529
C8: H2 2.059, Si6 3.525, H7 2.063, H17 2.063
C13: Si6 3.536, H11 2.062, H18 2.062, H25 2.063
C15: C3 2.522, H19 2.045, C20 2.826
F16: C20 2.671
C20: C4 2.868, H14 2.064, C15 2.826, F16 2.671
C27: H1 2.062, Si6 3.529, H9 2.059, H23 2.063
C28: C4 2.895, C5 2.876, H21 2.063, H26 2.064

Double bond: C3=C15

SMILES: C[Si](C)(C)[C@@H]1CCC=C[C@@H]1F

Atoms in the order of the SMILES: C8, Si6, C13, C27, C4, C28, C5, C3, C15, C20, F16

---

23
C11H10F2
C -2.712 -4.833 0.130
H -3.550 -7.808 2.759
F -0.157 7.359 -5.775
F 0.815 9.164 -2.198
H -1.983 1.980 0.008
H 0.069 -6.792 5.550
C 2.668 -0.147 0.536
H 2.612 6.155 -3.549
C 2.081 2.143 -0.411
H -1.400 -1.783 -2.191
C -1.109 5.187 -2.075
C -0.471 3.072 -0.832
H 3.633 3.426 -0.764
C 0.698 6.883 -3.392
C -2.307 -6.253 2.304
H 4.640 -0.516 0.954
H 2.927 -3.273 4.477
C -1.114 -2.835 -0.463
C 0.917 -2.224 1.113
C 1.337 -3.701 3.264
C -0.272 -5.684 3.869
H -4.260 -5.293 -1.118
H -3.064 5.771 -2.191

Bonds of each atom but hydrogen, with their lengths:
C1: C15 2.628, C18 2.626, H22 2.041
F3: C14 2.576
F4: C14 2.577
C7: C9 2.547, H16 2.049, C19 2.777
C9: C7 2.547, C12 2.748, H13 2.044
C11: C12 2.535, C14 2.806, H23 2.044
C12: H5 2.046, C9 2.748, C11 2.535
C14: F3 2.576, F4 2.577, H8 2.054, C11 2.806
C15: C1 2.628, H2 2.042, C21 2.629
C18: C1 2.626, H10 2.043, C19 2.642
C19: C7 2.777, C18 2.642, C20 2.643
C20: H17 2.045, C19 2.643, C21 2.624
C21: H6 2.042, C15 2.629, C20 2.624

Double bonds: C7=C9, C11=C12
Aromatic bonds: C1:C15, C1:C18, C15:C21, C18:C19, C19:C20, C20:C21

SMILES: FC(F)/C=C\C=C/c1ccccc1

Atoms in the order of the SMILES: F3, C14, F4, C11, C12, C9, C7, C19, C18, C1, C15, C21, C20